Calculated positions (Å), displacements from the relaxed shape (Å), forces (kJ/mol/Å, ±0.9) and work on the way back, half of force times distance (kJ/mol), distorted molecules. Atoms in the order of the SMILES, hydrogens last

## O=C(O)CO[SiH2]c1ccc(C(F)(F)F)cc1

Positions:
O1 1.804 -0.341 2.445
C2 2.375 0.651 2.809
O3 3.137 0.711 3.913
C4 2.359 1.984 2.096
O5 1.463 1.998 1.031
Si6 1.639 1.141 -0.364
C7 0.083 0.212 -0.769
C8 -0.561 0.460 -1.987
C9 -1.717 -0.223 -2.339
C10 -2.245 -1.168 -1.467
C11 -3.474 -1.924 -1.876
F12 -3.191 -2.867 -2.787
F13 -4.059 -2.539 -0.846
F14 -4.279 -1.215 -2.365
C15 -1.625 -1.431 -0.251
C16 -0.467 -0.744 0.093
H17 3.127 -0.168 4.311
H18 2.070 2.750 2.815
H19 3.387 2.199 1.788
H20 1.867 2.087 -1.475
H21 2.817 0.261 -0.225
H22 -0.160 1.200 -2.667
H23 -2.211 -0.020 -3.279
H24 -2.045 -2.164 0.422
H25 0.012 -0.946 1.041

Displacements:
O1 0.000 0.000 0.000
C2 0.000 0.000 0.000
O3 0.000 0.000 0.000
C4 0.000 0.000 0.000
O5 0.000 0.000 0.000
Si6 0.000 0.000 0.000
C7 0.000 0.000 0.000
C8 0.000 0.000 0.000
C9 0.000 0.000 0.000
C10 0.000 0.000 0.000
C11 0.000 0.000 0.000
F12 0.000 0.000 0.000
F13 0.000 0.000 0.000
F14 0.109 -0.097 0.066
C15 0.000 0.000 0.000
C16 0.000 0.000 0.000
H17 0.000 0.000 0.000
H18 0.000 0.000 0.000
H19 0.000 0.000 0.000
H20 0.000 0.000 0.000
H21 0.000 0.000 0.000
H22 0.000 0.000 0.000
H23 0.000 0.000 0.000
H24 0.000 0.000 0.000
H25 0.000 0.000 0.000

Forces:
O1 1.2 1.8 1.1
C2 -1.4 -0.9 -0.8
O3 0.2 -0.1 0.3
C4 0.7 -1.3 -1.0
O5 0.0 0.6 1.9
Si6 -2.8 -0.7 -2.9
C7 2.3 1.2 -2.9
C8 0.1 1.2 3.0
C9 -2.8 -1.4 2.5
C10 51.8 -31.8 36.6
C11 563.3 -427.0 322.2
F12 59.2 -95.9 -28.9
F13 4.4 -74.8 89.6
F14 -687.1 620.8 -417.7
C15 9.6 6.6 -2.5
C16 -1.6 -0.8 5.5
H17 -0.2 -0.3 0.0
H18 0.0 0.5 0.4
H19 0.0 0.3 -0.1
H20 0.3 -0.1 0.8
H21 0.5 -0.1 0.1
H22 0.9 1.2 -1.2
H23 1.5 0.6 -3.0
H24 0.0 -0.2 -2.2
H25 -0.1 0.4 -1.3

Work:
O1 0.0
C2 0.0
O3 0.0
C4 0.0
O5 0.0
Si6 0.0
C7 0.0
C8 0.0
C9 0.0
C10 0.0
C11 0.0
F12 0.0
F13 0.0
F14 81.3
C15 0.0
C16 0.0
H17 0.0
H18 0.0
H19 0.0
H20 0.0
H21 0.0
H22 0.0
H23 0.0
H24 0.0
H25 0.0

Sum of the work: 81.3 kJ/mol. Energy above the relaxed shape: 68.3 kJ/mol

## OCC/C=N/CCCl

Positions:
O1 0.684 0.074 -2.599
C2 1.708 0.646 -1.738
C3 0.981 1.579 -0.708
C4 -0.090 0.982 0.149
N5 -0.530 -0.195 -0.038
C6 -1.547 -0.674 0.876
C7 -1.011 -1.817 1.711
Cl8 0.242 -1.249 2.849
H9 0.039 -0.405 -2.065
H10 2.392 1.084 -2.246
H11 2.080 -0.222 -1.099
H12 1.745 2.008 -0.053
H13 0.547 2.412 -1.266
H14 -0.495 1.610 0.951
H15 -2.382 -1.060 0.288
H16 -1.920 0.120 1.533
H17 -1.801 -2.261 2.308
H18 -0.550 -2.573 1.083

Displacements:
O1 0.000 0.000 0.000
C2 0.094 0.059 -0.070
C3 0.000 0.000 0.000
C4 0.000 0.000 0.000
N5 0.000 0.000 0.000
C6 0.000 0.000 0.000
C7 0.000 0.000 0.000
Cl8 0.000 0.000 0.000
H9 0.000 0.000 0.000
H10 0.000 0.000 0.000
H11 0.000 0.000 0.000
H12 0.000 0.000 0.000
H13 0.000 0.000 0.000
H14 0.000 0.000 0.000
H15 0.000 0.000 0.000
H16 0.000 0.000 0.000
H17 0.000 0.000 0.000
H18 0.000 0.000 0.000

Forces:
O1 98.9 64.8 -62.7
C2 -685.3 -477.3 540.2
C3 102.8 24.5 -80.6
C4 18.7 -33.2 -30.7
N5 -3.8 -3.0 2.9
C6 0.7 2.8 1.7
C7 0.3 0.8 -2.2
Cl8 0.1 0.4 0.3
H9 41.0 21.3 38.9
H10 412.4 270.5 -333.9
H11 22.4 106.7 -88.7
H12 -7.2 11.4 10.3
H13 -6.4 9.2 7.7
H14 6.0 3.8 -4.4
H15 -0.1 -0.2 0.0
H16 -0.3 -1.4 0.1
H17 -0.6 -1.2 1.4
H18 0.2 -0.1 -0.2

Work:
O1 0.0
C2 65.2
C3 0.0
C4 0.0
N5 0.0
C6 0.0
C7 0.0
Cl8 0.0
H9 0.0
H10 0.0
H11 0.0
H12 0.0
H13 0.0
H14 0.0
H15 0.0
H16 0.0
H17 0.0
H18 0.0

Sum of the work: 65.2 kJ/mol. Energy above the relaxed shape: 59.6 kJ/mol